# Computed geometry (isolated molecules, Å, at the energy minimum)

## CP(C)[C@H]1NC[C@H]2CCC[C@H]21, C9H18NP

Rotational constants (GHz): 1.737, 0.679, 0.551

29
CP(C)[C@H]1NC[C@H]2CCC[C@H]21 C9H18NP
C -2.7624 0.5784 1.0451
H 2.3988 -1.3724 -2.6482
C -0.4237 -1.5210 -0.8306
H 3.1239 0.4104 -0.2652
H -2.9987 -0.1166 0.2407
C 2.1084 0.7963 -0.3479
H 2.2799 -1.7323 -0.9292
H -1.6894 1.4308 3.7993
H -0.0839 -1.9386 0.1211
H 0.5569 -3.1702 -1.9041
H -0.8785 0.4831 -1.5094
H 0.0281 1.5292 3.3893
H 1.5273 -0.3730 1.2178
N 1.3705 0.5804 0.9028
H -0.2212 1.7726 0.3340
C 1.7369 -1.3188 -1.7848
C -0.0328 0.7030 0.4901
H -2.7388 1.5936 0.6441
C 1.2975 0.1180 -1.4656
C 0.4319 -2.0894 -1.9590
H 1.2962 0.7211 -2.3736
C -0.9798 1.5356 2.9791
H -3.5558 0.5140 1.7889
H -1.1518 2.4893 2.4773
H 2.1685 1.8730 -0.5149
P -1.1639 0.1187 1.8282
H -0.0177 -1.8511 -2.9259
C -0.1425 -0.0098 -0.8733
H -1.4839 -1.7541 -0.9260

## CP(C)[C@H]1NC[C@H]2CCC[C@@H]21, C9H18NP

Rotational constants (GHz): 1.800, 0.618, 0.544

29
CP(C)[C@H]1NC[C@H]2CCC[C@@H]21 C9H18NP
N -0.4061 0.6636 -1.4470
C 0.6778 -1.7332 1.2686
C -1.5012 2.1715 1.0419
H 3.4970 -1.3372 -0.5314
H 0.2957 -1.6630 2.2848
H -0.8313 0.3845 -2.3181
H -0.7498 2.1103 1.8275
C 1.4176 -0.6379 -0.7008
H 1.5273 1.4743 -1.1148
C -3.4003 0.9902 -0.6182
C 2.2337 -1.8257 1.2202
H 3.0834 0.0519 0.4683
H -4.2227 1.5600 -0.1873
H -2.9082 1.5937 -1.3818
H -2.2939 2.8327 1.3914
H 2.6734 -1.5184 2.1676
H 0.6760 0.3869 0.9921
H -1.0563 2.5818 0.1349
H 1.3844 0.5067 -2.5849
H 0.2271 -2.6127 0.8046
C -0.8832 -0.2153 -0.3409
H -3.8192 0.0932 -1.0751
P -2.2245 0.5174 0.7118
H 2.5515 -2.8520 1.0432
C 2.7042 -0.8894 0.0652
H 1.1579 -1.5403 -1.2693
H -1.2864 -1.1600 -0.7287
C 0.3992 -0.5080 0.4185
C 1.0768 0.5744 -1.5425